Reaction enthalpies from bond strengths (computed, gas phase, 298.15 K, bond dissociation enthalpies in kJ/mol, ±2 kJ/mol):

CC(=O)C(C)CCCO + [H][H] (hydrogen) → C (methane) + CC(=O)CCCCO
Broken: C-C in CC(=O)C(C)CCCO 330.6, H-H in [H][H] (hydrogen) 435.4
Formed: C-H in C (methane) 438.0, C-H in CC(=O)CCCCO 378.5
ΔH = 766.0 - 816.5 = -50.5 kJ/mol

CC(=O)C(C)CCF + Br (hydrogen bromide) → CC(=O)C(Br)CCF + C (methane)
Broken: C-C in CC(=O)C(C)CCF 340.6, Br-H in Br (hydrogen bromide) 364.7
Formed: C-Br in CC(=O)C(Br)CCF 258.2, C-H in C (methane) 438.0
ΔH = 705.3 - 696.2 = 9.1 kJ/mol

CC(=O)CCC(C)C(C)=O + CCl (chloromethane) → CC (ethane) + CC(=O)CCC(Cl)C(C)=O
Broken: C-C in CC(=O)CCC(C)C(C)=O 338.7, C-Cl in CCl (chloromethane) 349.7
Formed: C-C in CC (ethane) 376.5, C-Cl in CC(=O)CCC(Cl)C(C)=O 314.4
ΔH = 688.4 - 690.9 = -2.5 kJ/mol

CC(=O)CCC(C)C(C)C + Br (hydrogen bromide) → CC(=O)CCC(Br)C(C)C + C (methane)
Broken: C-C in CC(=O)CCC(C)C(C)C 364.3, Br-H in Br (hydrogen bromide) 364.7
Formed: C-Br in CC(=O)CCC(Br)C(C)C 306.3, C-H in C (methane) 438.0
ΔH = 729.0 - 744.3 = -15.3 kJ/mol